A distorted molecule: calculated positions (Å) and forces (eV/Å, ±0.009); atoms in the order of the SMILES, hydrogens last

## C=CO[C@H](/C=C/CC(C)=O)C1CCC1

Energy above the relaxed shape: 2.454 eV

atom x y z Fx Fy Fz
C1 -3.367 -0.421 0.828 0.870 0.095 -0.940
C2 -3.372 -0.140 -0.476 1.200 0.481 -2.048
O3 -2.010 -0.067 -1.589 -10.124 1.009 2.626
C4 -1.027 -0.383 -0.810 4.823 -0.448 0.246
C5 -0.487 0.768 -0.021 0.158 -0.061 0.267
C6 0.117 0.642 1.158 0.018 0.064 0.043
C7 0.747 1.774 1.898 0.010 -0.030 0.031
C8 2.209 1.527 2.230 -0.017 0.041 0.006
C9 2.974 2.712 2.758 -0.005 0.008 0.019
O10 2.724 0.443 2.083 0.018 -0.033 0.005
C11 -0.154 -0.681 -2.015 2.665 -0.894 0.268
C12 1.191 -1.338 -1.625 0.282 -0.045 -0.295
C13 0.574 -2.719 -1.942 0.037 0.019 -0.044
C14 -0.548 -1.997 -2.725 0.036 -0.015 0.192
H15 -4.314 -0.440 1.344 -0.105 -0.003 -0.065
H16 -2.472 -0.616 1.394 0.047 -0.016 0.052
H17 -4.290 0.075 -1.005 0.344 0.043 -0.376
H18 -1.094 -1.275 -0.178 -0.364 -0.127 -0.053
H19 -0.566 1.740 -0.501 -0.007 -0.024 -0.029
H20 0.195 -0.337 1.618 0.007 -0.009 -0.001
H21 0.662 2.708 1.340 -0.003 0.004 -0.011
H22 0.240 1.946 2.854 0.016 0.012 0.015
H23 2.405 3.225 3.533 0.004 -0.005 0.000
H24 3.936 2.393 3.145 0.000 -0.001 -0.004
H25 3.128 3.425 1.947 0.003 0.005 -0.009
H26 -0.103 0.212 -2.639 0.011 -0.014 0.120
H27 1.978 -1.076 -2.331 0.090 -0.068 0.000
H28 1.556 -1.158 -0.615 -0.022 0.016 -0.002
H29 1.191 -3.426 -2.492 -0.001 -0.012 0.005
H30 0.196 -3.211 -1.048 -0.012 -0.009 0.010
H31 -0.332 -1.954 -3.791 0.008 0.017 -0.016
H32 -1.572 -2.336 -2.584 0.010 0.003 -0.011

Bond to hydrogen, length, relaxed length, force on H away from its neighbour:
C1–H15 1.079 1.079 0.061
C1–H16 1.077 1.077 0.069
C2–H17 1.081 1.081 -0.100
C4–H18 1.095 1.095 0.095
C5–H19 1.087 1.087 -0.008
C6–H20 1.084 1.084 0.008
C7–H21 1.091 1.091 0.009
C7–H22 1.096 1.096 0.008
C9–H23 1.090 1.090 -0.004
C9–H24 1.085 1.085 -0.001
C9–H25 1.091 1.091 0.010
C11–H26 1.091 1.091 -0.080
C12–H27 1.089 1.089 0.049
C12–H28 1.089 1.089 -0.007
C13–H29 1.088 1.088 0.005
C13–H30 1.088 1.088 0.016
C14–H31 1.089 1.089 0.018
C14–H32 1.088 1.088 -0.012